A relaxed molecule: calculated positions (Å); atoms in the order of the SMILES, hydrogens last

COC(=O)COC(=S)CC(=O)O

atom,x (Å),y (Å),z (Å)
C1,-0.225,-3.491,0.750
O2,0.268,-2.300,1.392
C3,0.337,-1.236,0.609
O4,0.035,-1.218,-0.559
C5,0.884,-0.045,1.364
O6,0.812,1.105,0.546
C7,-0.402,1.646,0.334
S8,-1.777,1.195,1.070
C9,-0.291,2.700,-0.719
C10,-0.154,2.205,-2.165
O11,-0.179,3.003,-3.059
O12,-0.002,0.904,-2.407
H13,0.438,-3.777,-0.060
H14,-0.242,-4.249,1.524
H15,-1.222,-3.312,0.359
H16,0.334,0.087,2.294
H17,1.940,-0.202,1.570
H18,0.595,3.308,-0.530
H19,-1.165,3.342,-0.697
H20,0.013,0.334,-1.619

Double bonds: C3=O4, C7=S8, C10=O11

Angles: C1–O2–C3 115°, O2–C3–O4 125°, O2–C3–C5 111°, O4–C3–C5 124°, C3–C5–O6 109°, C5–O6–C7 118°, O6–C7–S8 126°, O6–C7–C9 109°, S8–C7–C9 125°, C7–C9–C10 116°, C9–C10–O11 119°, C9–C10–O12 120°, O11–C10–O12 121°